Effects of one substituent, computed (isolated molecules, 298.15 K, from a machine-learned potential, ±0.03 eV)

Bond dissociation enthalpy:

substituent	molecule	product	bond dissociation enthalpy (eV)
vinyl	C=CCCOC(F)(F)F	C=C[CH]COC(F)(F)F + [H]	3.806
carboxy	O=C(O)CCOC(F)(F)F	O=C(O)[CH]COC(F)(F)F + [H]	4.173
acetoxy	CC(=O)OCCOC(F)(F)F	CC(=O)O[CH]COC(F)(F)F + [H]	4.269
bromo	FC(F)(F)OCCBr	FC(F)(F)OC[CH]Br + [H]	4.329
H	CCOC(F)(F)F	[CH2]COC(F)(F)F + [H]	4.477

substituent	molecule	product	bond dissociation enthalpy (eV)
benzyl	CSCC(=O)c1cccc(Cc2ccccc2)c1	CSCC(=O)c1[c]c(Cc2ccccc2)ccc1 + [H]	4.806
mercapto	CSCC(=O)c1cccc(S)c1	CSCC(=O)c1[c]c(S)ccc1 + [H]	4.847
acetoxy	CSCC(=O)c1cccc(OC(C)=O)c1	CSCC(=O)c1[c]c(OC(C)=O)ccc1 + [H]	4.851
methoxycarbonyl	COC(=O)c1cccc(C(=O)CSC)c1	COC(=O)c1[c]c(C(=O)CSC)ccc1 + [H]	4.874
nitro	CSCC(=O)c1cccc([N+](=O)[O-])c1	CSCC(=O)c1[c]c([N+](=O)[O-])ccc1 + [H]	4.953

Hydration of the carbonyl group with O:

substituent	molecule	product	reaction enthalpy (eV)
aminomethyl	NCC(C=O)CS	NCC(CS)C(O)O	-0.441
dimethylamino	CN(C)C(C=O)CS	CN(C)C(CS)C(O)O	-0.393
2-thienyl	O=CC(CS)c1cccs1	OC(O)C(CS)c1cccs1	-0.386
propynyl	CC#CC(C=O)CS	CC#CC(CS)C(O)O	-0.377
isopropyl	CC(C)C(C=O)CS	CC(C)C(CS)C(O)O	-0.275